# Calculated bonds broken and formed (isolated molecules, 298.15 K, bond dissociation enthalpies in kcal/mol, machine-learned potential, ±0.5 kcal/mol)

C=CCC=CC(=O)CCl + bromine (BrBr) -> O=C(C=CBr)CCl + C=CCBr: ΔH -2.4 kcal/mol
  broken: C-C in C=CCC=CC(=O)CCl 87.7, Br-Br in bromine (BrBr) 46.0
  formed: C-Br in O=C(C=CBr)CCl 80.0, C-Br in C=CCBr 56.1

Fc1nc(Cl)cs1 + hydrogen chloride (Cl) -> chlorine (ClCl) + Fc1nccs1: ΔH 26.8 kcal/mol
  broken: Cl-C in Fc1nc(Cl)cs1 96.7, Cl-H in hydrogen chloride (Cl) 103.0
  formed: Cl-Cl in chlorine (ClCl) 57.8, C-H in Fc1nccs1 115.1